Relaxed molecules, calculated positions (Å). Atoms in the order of the SMILES, hydrogens last

**O=C[C@H]1CC[C@@H](C2CC2)CC1**

Angles: O1–C2–C3 125°, C2–C3–C4 109°, C2–C3–C11 113°, C4–C3–C11 111°, C3–C4–C5 111°, C4–C5–C6 112°, C5–C6–C7 112°, C5–C6–C10 110°, C7–C6–C10 112°, C6–C7–C8 119°, C6–C7–C9 119°, C8–C7–C9 60°, C7–C8–C9 60°, C7–C9–C8 60°, C6–C10–C11 112°, C3–C11–C10 111°

C6 [C@@H]: H18, C7, C10 clockwise seen from C5

atom,x (Å),y (Å),z (Å)
O1,-3.702,-1.384,-0.324
C2,-2.679,-2.023,-0.292
C3,-1.384,-1.547,0.305
C4,-0.293,-1.562,-0.773
C5,1.047,-1.122,-0.190
C6,0.960,0.251,0.482
C7,0.789,1.363,-0.527
C8,1.302,2.732,-0.190
C9,2.002,1.898,-1.232
C10,-0.153,0.258,1.532
C11,-1.497,-0.177,0.955
H12,-2.640,-3.034,-0.742
H13,-1.103,-2.293,1.063
H14,-0.587,-0.891,-1.584
H15,-0.204,-2.561,-1.206
H16,1.365,-1.861,0.551
H17,1.807,-1.101,-0.972
H18,1.912,0.437,0.991
H19,-0.119,1.338,-1.115
H20,0.739,3.591,-0.522
H21,1.795,2.853,0.764
H22,1.910,2.195,-2.265
H23,2.956,1.468,-0.965
H24,0.121,-0.423,2.344
H25,-0.238,1.256,1.968
H26,-2.260,-0.196,1.733
H27,-1.844,0.540,0.209

**C/N=C(\CC1CCC1)C(C)C**

Angles: C1–N2–C3 119°, N2–C3–C4 125°, N2–C3–C9 119°, C4–C3–C9 116°, C3–C4–C5 112°, C4–C5–C6 120°, C4–C5–C8 119°, C6–C5–C8 88°, C5–C6–C7 88°, C6–C7–C8 88°, C5–C8–C7 88°, C3–C9–C10 109°, C3–C9–C11 113°, C10–C9–C11 111°

N2=C3 E: C1 and C9 on opposite sides

atom,x (Å),y (Å),z (Å)
C1,-1.255,2.636,0.382
N2,-1.463,1.513,-0.521
C3,-0.526,0.662,-0.668
C4,0.792,0.684,0.072
C5,0.702,-0.063,1.395
C6,0.620,-1.609,1.401
C7,1.498,-1.598,2.671
C8,1.971,-0.184,2.267
C9,-0.718,-0.470,-1.654
C10,0.013,-0.129,-2.955
C11,-2.182,-0.776,-1.926
H12,-2.186,3.189,0.473
H13,-0.496,3.317,-0.010
H14,-0.943,2.323,1.380
H15,1.107,1.712,0.258
H16,1.565,0.212,-0.539
H17,-0.116,0.336,1.999
H18,1.172,-2.024,0.556
H19,-0.362,-2.074,1.451
H20,0.887,-1.566,3.572
H21,2.250,-2.375,2.778
H22,2.861,-0.234,1.638
H23,2.126,0.556,3.050
H24,-0.242,-1.357,-1.224
H25,1.065,0.102,-2.786
H26,-0.040,-0.965,-3.652
H27,-0.456,0.737,-3.424
H28,-2.678,0.092,-2.354
H29,-2.707,-1.033,-1.007
H30,-2.265,-1.611,-2.622

**CC#CSC**

Angles: C1–C2–C3 180°, C2–C3–S4 178°, C3–S4–C5 100°

atom,x (Å),y (Å),z (Å)
C1,-1.607,0.454,1.880
C2,-0.527,-0.087,1.063
C3,0.367,-0.534,0.380
S4,1.628,-1.201,-0.519
C5,1.468,-0.240,-2.041
H6,-1.216,1.022,2.722
H7,-2.239,-0.344,2.265
H8,-2.231,1.119,1.284
H9,0.499,-0.416,-2.497
H10,1.604,0.817,-1.832
H11,2.255,-0.588,-2.705

**CC(=O)C[C@@H](C(=O)O)C(F)F**

Angles: C1–C2–O3 122°, C1–C2–C4 116°, O3–C2–C4 121°, C2–C4–C5 111°, C4–C5–C6 110°, C4–C5–C9 113°, C6–C5–C9 110°, C5–C6–O7 125°, C5–C6–O8 111°, O7–C6–O8 123°, C5–C9–F10 110°, C5–C9–F11 110°, F10–C9–F11 107°

C5 [C@@H]: H17, C6, C9 clockwise seen from C4

atom,x (Å),y (Å),z (Å)
C1,-0.047,2.565,-1.383
C2,-0.609,1.467,-0.526
O3,-1.798,1.250,-0.443
C4,0.398,0.643,0.252
C5,-0.187,-0.690,0.671
C6,-0.396,-1.578,-0.536
O7,-0.113,-1.287,-1.665
O8,-0.950,-2.755,-0.191
C9,0.665,-1.404,1.699
F10,1.912,-1.622,1.202
F11,0.808,-0.620,2.798
H12,0.455,2.109,-2.238
H13,0.701,3.136,-0.833
H14,-0.843,3.215,-1.730
H15,0.677,1.221,1.136
H16,1.299,0.505,-0.343
H17,-1.170,-0.536,1.123
H18,-1.056,-3.262,-1.006
H19,0.254,-2.361,2.011

**CO/C(Cc1ccc(F)cc1)=N\CS**

Angles: C1–O2–C3 119°, O2–C3–C4 119°, O2–C3–N12 121°, C4–C3–N12 120°, C3–C4–C5 112°, C4–C5–C6 121°, C4–C5–C11 120°, C6–C5–C11 119°, C5–C6–C7 121°, C6–C7–C8 119°, C7–C8–F9 119°, C7–C8–C10 122°, F9–C8–C10 119°, C8–C10–C11 118°, C5–C11–C10 121°, C3–N12–C13 117°, N12–C13–S14 113°

C3=N12 Z: O2 and C13 on the same side

atom,x (Å),y (Å),z (Å)
C1,-1.476,1.370,1.360
O2,-1.901,0.682,0.186
C3,-1.122,0.719,-0.927
C4,0.280,1.245,-0.827
C5,1.197,0.286,-0.097
C6,1.071,-1.093,-0.277
C7,1.928,-1.974,0.373
C8,2.910,-1.458,1.199
F9,3.738,-2.306,1.830
C10,3.065,-0.100,1.400
C11,2.197,0.768,0.745
N12,-1.537,0.234,-2.024
C13,-2.868,-0.336,-2.038
S14,-2.935,-2.013,-1.335
H15,-0.521,0.989,1.718
H16,-2.244,1.183,2.102
H17,-1.406,2.443,1.180
H18,0.302,2.217,-0.333
H19,0.620,1.386,-1.851
H20,0.298,-1.481,-0.926
H21,1.839,-3.043,0.245
H22,3.842,0.262,2.055
H23,2.302,1.835,0.896
H24,-3.595,0.286,-1.519
H25,-3.179,-0.463,-3.071
H26,-2.803,-1.632,-0.061

**COc1ccc([C@@H](Cl)Cc2ccccc2)cc1**

Angles: C1–O2–C3 117°, O2–C3–C4 125°, O2–C3–C17 116°, C4–C3–C17 120°, C3–C4–C5 119°, C4–C5–C6 121°, C5–C6–C7 120°, C5–C6–C16 118°, C7–C6–C16 121°, C6–C7–Cl8 111°, C6–C7–C9 113°, Cl8–C7–C9 108°, C7–C9–C10 111°, C9–C10–C11 121°, C9–C10–C15 120°, C11–C10–C15 119°, C10–C11–C12 121°, C11–C12–C13 120°, C12–C13–C14 120°, C13–C14–C15 120°, C10–C15–C14 121°, C6–C16–C17 121°, C3–C17–C16 120°

C7 [C@@H]: H23, Cl8, C9 clockwise seen from C6

atom,x (Å),y (Å),z (Å)
C1,0.377,0.748,4.625
O2,-0.299,-0.322,3.994
C3,0.067,-0.611,2.719
C4,1.031,0.083,1.999
C5,1.326,-0.313,0.693
C6,0.677,-1.383,0.098
C7,0.960,-1.735,-1.331
Cl8,1.381,-3.484,-1.486
C9,-0.212,-1.436,-2.268
C10,-0.502,0.040,-2.298
C11,-1.460,0.604,-1.456
C12,-1.682,1.976,-1.453
C13,-0.943,2.805,-2.291
C14,0.016,2.254,-3.134
C15,0.233,0.880,-3.135
C16,-0.290,-2.072,0.838
C17,-0.594,-1.694,2.131
H18,-0.029,0.809,5.630
H19,1.451,0.561,4.677
H20,0.198,1.690,4.103
H21,1.554,0.923,2.428
H22,2.073,0.237,0.134
H23,1.844,-1.200,-1.671
H24,-1.085,-1.993,-1.925
H25,0.041,-1.795,-3.265
H26,-2.028,-0.037,-0.794
H27,-2.430,2.397,-0.796
H28,-1.116,3.872,-2.289
H29,0.591,2.891,-3.791
H30,0.977,0.454,-3.798
H31,-0.794,-2.922,0.397
H32,-1.334,-2.225,2.713

**CC(C)/C=C/c1ccc(C#N)cc1**

Angles: C1–C2–C3 110°, C1–C2–C4 110°, C3–C2–C4 110°, C2–C4–C5 124°, C4–C5–C6 126°, C5–C6–C7 119°, C5–C6–C13 123°, C7–C6–C13 118°, C6–C7–C8 121°, C7–C8–C9 120°, C8–C9–C10 120°, C8–C9–C12 120°, C10–C9–C12 120°, C9–C10–N11 180°, C9–C12–C13 120°, C6–C13–C12 121°

C4=C5 E: C2 and C6 on opposite sides

atom,x (Å),y (Å),z (Å)
C1,1.020,2.351,2.631
C2,1.314,0.905,2.236
C3,2.820,0.651,2.221
C4,0.721,0.599,0.895
C5,-0.209,-0.336,0.675
C6,-0.806,-0.682,-0.619
C7,-1.584,-1.840,-0.713
C8,-2.159,-2.227,-1.915
C9,-1.964,-1.447,-3.053
C10,-2.552,-1.837,-4.302
N11,-3.023,-2.153,-5.311
C12,-1.201,-0.278,-2.975
C13,-0.633,0.096,-1.771
H14,1.459,2.581,3.601
H15,-0.052,2.535,2.684
H16,1.446,3.040,1.899
H17,0.852,0.241,2.970
H18,3.254,0.863,3.199
H19,3.308,1.297,1.491
H20,3.044,-0.382,1.961
H21,1.107,1.188,0.067
H22,-0.556,-0.926,1.518
H23,-1.734,-2.448,0.169
H24,-2.754,-3.127,-1.976
H25,-1.062,0.328,-3.858
H26,-0.057,1.009,-1.724

**COOCCCC(N)=O**

Angles: C1–O2–O3 105°, O2–O3–C4 106°, O3–C4–C5 113°, C4–C5–C6 113°, C5–C6–C7 112°, C6–C7–N8 115°, C6–C7–O9 123°, N8–C7–O9 122°

atom,x (Å),y (Å),z (Å)
C1,-0.922,0.389,-3.248
O2,-0.118,-0.045,-2.171
O3,-0.911,0.222,-0.980
C4,-0.172,1.163,-0.213
C5,1.142,0.607,0.303
C6,0.966,-0.704,1.051
C7,0.159,-0.540,2.323
N8,-0.413,-1.681,2.794
O9,0.059,0.521,2.910
H10,-1.112,1.462,-3.188
H11,-1.865,-0.154,-3.270
H12,-0.343,0.165,-4.141
H13,-0.843,1.393,0.615
H14,-0.008,2.068,-0.802
H15,1.581,1.350,0.968
H16,1.822,0.455,-0.533
H17,1.940,-1.104,1.339
H18,0.493,-1.446,0.405
H19,-0.999,-1.612,3.606
H20,-0.456,-2.508,2.231